Computed geometry of C=C[C@H](O/C=C/C(N)=O)C(C)(C)C, C10H17NO2 (isolated molecules, Å, at the energy minimum):

30
C=C[C@H](O/C=C/C(N)=O)C(C)(C)C C10H17NO2
H 1.668 -1.528 -0.251
C 3.811 -0.966 -0.292
H -3.037 -0.550 0.403
C -1.938 1.918 0.909
H -0.785 -2.568 0.423
H 2.721 1.333 0.147
O 0.731 1.041 0.182
H -3.674 0.612 -0.763
O 4.669 -0.102 -0.219
H -0.186 -0.532 -0.792
H -0.364 -0.137 2.248
C -0.687 -2.002 1.340
C 2.362 -0.706 -0.175
C -1.617 0.970 -0.244
C -0.470 -0.689 1.321
H -1.105 1.117 -2.349
C -0.367 0.125 0.066
H 5.105 -2.518 -0.479
C 1.974 0.556 0.053
N 4.133 -2.275 -0.521
C -2.795 0.030 -0.486
H -1.094 2.571 1.127
H -2.792 2.542 0.642
H -0.541 2.482 -1.379
C -1.357 1.776 -1.516
H -2.583 -0.664 -1.301
H -2.254 2.333 -1.788
H -2.198 1.371 1.815
H -0.780 -2.544 2.270
H 3.453 -2.999 -0.392

Rotational constants (GHz): 1.466, 0.390, 0.349